Distorted molecules, calculated positions (Å) and forces (eV/Å, ±0.009). Atoms in the order of the SMILES, hydrogens last

## CSCNOC(C)=O

Energy above the relaxed shape: 6.404 eV

17
positions, forces
C 0.016 -0.900 -2.498 -3.881 -3.671 17.133
S -1.124 0.391 -1.575 1.943 2.323 -3.566
C -1.719 -0.522 -0.281 -4.736 0.415 -1.986
N -0.928 -0.917 0.666 -3.501 2.814 7.705
O -0.436 0.241 1.552 -0.717 -2.827 -2.355
C 0.822 0.417 1.241 3.522 -7.565 -6.308
C 1.311 1.585 1.610 3.162 10.224 4.336
O 1.676 -0.365 0.508 -5.130 2.567 3.545
H 0.884 -1.031 -1.597 -2.442 -0.517 -2.219
H 0.460 -0.400 -3.010 8.430 9.783 -11.994
H -0.570 -1.643 -2.656 -3.008 -4.820 -1.789
H -2.131 -1.351 -0.864 -0.139 -0.768 1.075
H -2.578 -0.059 0.243 0.042 0.336 -1.033
H -0.252 -1.465 0.523 7.173 -4.746 -1.471
H 0.781 2.568 1.219 0.667 -2.244 0.158
H 1.085 1.773 2.720 0.349 -0.389 -1.125
H 2.428 1.805 1.501 -1.734 -0.915 -0.105

## O=[N+]([O-])CC=S

Energy above the relaxed shape: 1.011 eV

9
positions, forces
O -1.262 1.198 1.100 0.716 -0.732 -0.534
N -0.765 0.060 1.082 -0.031 2.574 -0.578
O -1.162 -0.832 1.779 0.245 -1.233 0.137
C 0.497 -0.159 0.139 -2.918 -4.034 2.463
C 0.195 0.095 -1.242 -3.209 7.225 3.392
S 0.688 -0.692 -2.409 1.909 -3.436 -5.013
H 0.582 -1.256 0.314 0.575 0.735 -0.269
H 1.247 0.338 0.644 1.618 1.410 0.528
H -0.390 1.166 -1.319 1.096 -2.510 -0.126